**Computed bond dissociation enthalpy by substituent (isolated molecules, 298.15 K, ±2 kJ/mol)**

| substituent | molecule | product | bond dissociation enthalpy (kJ/mol) |
| --- | --- | --- | --- |
| 4-cyanophenyl | CP(C)PCc1ccc(C#N)cc1 | CP(C)[PH] + [CH2]c1ccc(C#N)cc1 | 242 |
| dihydroxyboryl | CP(C)PCB(O)O | CP(C)[PH] + [CH2]B(O)O | 277 |
| H | CPP(C)C | [CH3] + CP(C)[PH] | 289 |
| cyanomethyl | CP(C)PCCC#N | CP(C)[PH] + [CH2]CC#N | 289 |
| trifluoromethyl | CP(C)PCC(F)(F)F | CP(C)[PH] + [CH2]C(F)(F)F | 294 |
| methylsulfonyl | CP(C)PCS(C)(=O)=O | CP(C)[PH] + [CH2]S(C)(=O)=O | 303 |

| substituent | molecule | product | bond dissociation enthalpy (kJ/mol) |
| --- | --- | --- | --- |
| cyano | N#CCCOS(=O)(=O)O | [CH2]C#N + [CH2]OS(=O)(=O)O | 353 |
| acetamido | CC(=O)NCCOS(=O)(=O)O | [CH2]NC(C)=O + [CH2]OS(=O)(=O)O | 371 |
| bromo | O=S(=O)(O)OCCBr | [CH2]OS(=O)(=O)O + [CH2]Br | 380 |
| tert-butyl | CC(C)(C)CCOS(=O)(=O)O | [CH2]C(C)(C)C + [CH2]OS(=O)(=O)O | 385 |
| H | CCOS(=O)(=O)O | [CH3] + [CH2]OS(=O)(=O)O | 390 |
| trifluoromethyl | O=S(=O)(O)OCCC(F)(F)F | [CH2]OS(=O)(=O)O + [CH2]C(F)(F)F | 390 |
| methoxy | COCCOS(=O)(=O)O | [CH2]OC + [CH2]OS(=O)(=O)O | 390 |
| acetoxy | CC(=O)OCCOS(=O)(=O)O | [CH2]OC(C)=O + [CH2]OS(=O)(=O)O | 401 |

| substituent | molecule | product | bond dissociation enthalpy (kJ/mol) |
| --- | --- | --- | --- |
| ethyl | CCc1cocc1S | CCc1[c]occ1S + [H] | 494 |
| methyl | Cc1cocc1S | Cc1[c]occ1S + [H] | 495 |
| benzyl | Sc1cocc1Cc1ccccc1 | Sc1co[c]c1Cc1ccccc1 + [H] | 497 |
| acetyl | CC(=O)c1cocc1S | CC(=O)c1[c]occ1S + [H] | 498 |
| dimethylamino | CN(C)c1cocc1S | CN(C)c1[c]occ1S + [H] | 498 |
| tert-butyl | CC(C)(C)c1cocc1S | CC(C)(C)c1[c]occ1S + [H] | 498 |
| aminomethyl | NCc1cocc1S | NCc1[c]occ1S + [H] | 499 |
| carbamoyl | NC(=O)c1cocc1S | NC(=O)c1[c]occ1S + [H] | 499 |
| hydroxymethyl | OCc1cocc1S | OCc1[c]occ1S + [H] | 500 |
| cyclopropyl | Sc1cocc1C1CC1 | Sc1co[c]c1C1CC1 + [H] | 500 |
| vinyl | C=Cc1cocc1S | C=Cc1[c]occ1S + [H] | 500 |
| formyl | O=Cc1cocc1S | O=Cc1[c]occ1S + [H] | 500 |
| amino | Nc1cocc1S | Nc1[c]occ1S + [H] | 504 |
| mercapto | Sc1cocc1S | Sc1[c]occ1S + [H] | 504 |
| acetoxy | CC(=O)Oc1cocc1S | CC(=O)Oc1[c]occ1S + [H] | 506 |
| chloro | Sc1cocc1Cl | Sc1co[c]c1Cl + [H] | 507 |
| hydroxy | Oc1cocc1S | Oc1[c]occ1S + [H] | 509 |
| methylsulfonyl | CS(=O)(=O)c1cocc1S | CS(=O)(=O)c1[c]occ1S + [H] | 509 |
| acetamido | CC(=O)Nc1cocc1S | CC(=O)Nc1[c]occ1S + [H] | 510 |
| nitro | O=[N+]([O-])c1cocc1S | O=[N+]([O-])c1[c]occ1S + [H] | 511 |